Bond strengths (computed, gas phase, 298.15 K, ±0.5 kcal/mol)

COB(O)n1nc(N(O)CCCc2ccccc2)nc1Cl:

{"bond": "C-O", "radicals_formed": "[CH3] (methyl radical) + [O]B(O)n1nc(N(O)CCCc2ccccc2)nc1Cl", "bond_dissociation_enthalpy_kcal_per_mol": 95.2}
{"bond": "B-O", "radicals_formed": "C[O] (methoxy radical) + O[B]n1nc(N(O)CCCc2ccccc2)nc1Cl", "bond_dissociation_enthalpy_kcal_per_mol": 138.7}
{"bond": "B-O", "radicals_formed": "CO[B]n1nc(N(O)CCCc2ccccc2)nc1Cl + [OH] (hydroxyl radical)", "bond_dissociation_enthalpy_kcal_per_mol": 153.4}
{"bond": "B-N", "radicals_formed": "CO[B]O + ON(CCCc1ccccc1)C1=N[N]C(Cl)=N1", "bond_dissociation_enthalpy_kcal_per_mol": 109.7}
{"bond": "C-N", "radicals_formed": "COB(O)n1n[c]nc1Cl + O[N]CCCc1ccccc1", "bond_dissociation_enthalpy_kcal_per_mol": 90.3}
{"bond": "N-O", "radicals_formed": "COB(O)n1nc([N]CCCc2ccccc2)nc1Cl + [OH] (hydroxyl radical)", "bond_dissociation_enthalpy_kcal_per_mol": 52.6}
{"bond": "C-N", "radicals_formed": "COB(O)n1nc([N]O)nc1Cl + [CH2]CCc1ccccc1", "bond_dissociation_enthalpy_kcal_per_mol": 68.2}
{"bond": "C-C", "radicals_formed": "[CH2]N(O)c1nc(Cl)n(B(O)OC)n1 + [CH2]Cc1ccccc1", "bond_dissociation_enthalpy_kcal_per_mol": 87.0}
{"bond": "C-C", "radicals_formed": "[CH2]CN(O)c1nc(Cl)n(B(O)OC)n1 + [CH2]c1ccccc1 (benzyl radical)", "bond_dissociation_enthalpy_kcal_per_mol": 79.3}
{"bond": "C-C", "radicals_formed": "[CH2]CCN(O)c1nc(Cl)n(B(O)OC)n1 + [c]1ccccc1 (phenyl radical)", "bond_dissociation_enthalpy_kcal_per_mol": 103.6}
{"bond": "C-Cl", "radicals_formed": "COB(O)n1[c]nc(N(O)CCCc2ccccc2)n1 + [Cl] (chlorine atom)", "bond_dissociation_enthalpy_kcal_per_mol": 99.1}
{"bond": "C-H", "radicals_formed": "[CH2]OB(O)n1nc(N(O)CCCc2ccccc2)nc1Cl + [H] (hydrogen atom)", "bond_dissociation_enthalpy_kcal_per_mol": 98.1}
{"bond": "O-H", "radicals_formed": "COB([O])n1nc(N(O)CCCc2ccccc2)nc1Cl + [H] (hydrogen atom)", "bond_dissociation_enthalpy_kcal_per_mol": 122.9}
{"bond": "O-H", "radicals_formed": "COB(O)n1nc(N([O])CCCc2ccccc2)nc1Cl + [H] (hydrogen atom)", "bond_dissociation_enthalpy_kcal_per_mol": 72.6}
{"bond": "C-H", "radicals_formed": "COB(O)n1nc(N(O)[CH]CCc2ccccc2)nc1Cl + [H] (hydrogen atom)", "bond_dissociation_enthalpy_kcal_per_mol": 94.1}
{"bond": "C-H", "radicals_formed": "COB(O)n1nc(N(O)C[CH]Cc2ccccc2)nc1Cl + [H] (hydrogen atom)", "bond_dissociation_enthalpy_kcal_per_mol": 98.7}
{"bond": "C-H", "radicals_formed": "COB(O)n1nc(N(O)CC[CH]c2ccccc2)nc1Cl + [H] (hydrogen atom)", "bond_dissociation_enthalpy_kcal_per_mol": 86.9}
{"bond": "C-H", "radicals_formed": "COB(O)n1nc(N(O)CCCc2[c]cccc2)nc1Cl + [H] (hydrogen atom)", "bond_dissociation_enthalpy_kcal_per_mol": 112.7}
{"bond": "C-H", "radicals_formed": "COB(O)n1nc(N(O)CCCc2c[c]ccc2)nc1Cl + [H] (hydrogen atom)", "bond_dissociation_enthalpy_kcal_per_mol": 112.5}
{"bond": "C-H", "radicals_formed": "COB(O)n1nc(N(O)CCCc2cc[c]cc2)nc1Cl + [H] (hydrogen atom)", "bond_dissociation_enthalpy_kcal_per_mol": 112.9}

O=C(O)CC#CCc1ccco1:

{"bond": "C-O", "radicals_formed": "O=[C]CC#CCc1ccco1 + [OH] (hydroxyl radical)", "bond_dissociation_enthalpy_kcal_per_mol": 109.2}
{"bond": "C-C", "radicals_formed": "O=[C]O + [CH2]C#CCc1ccco1", "bond_dissociation_enthalpy_kcal_per_mol": 80.2}
{"bond": "C-C", "radicals_formed": "[CH2]C(=O)O + [C]#CCc1ccco1", "bond_dissociation_enthalpy_kcal_per_mol": 119.7}
{"bond": "C-C", "radicals_formed": "[C]#CCC(=O)O + [CH2]c1ccco1", "bond_dissociation_enthalpy_kcal_per_mol": 110.1}
{"bond": "C-C", "radicals_formed": "[CH2]C#CCC(=O)O + [c]1ccco1", "bond_dissociation_enthalpy_kcal_per_mol": 101.1}
{"bond": "O-H", "radicals_formed": "[O]C(=O)CC#CCc1ccco1 + [H] (hydrogen atom)", "bond_dissociation_enthalpy_kcal_per_mol": 109.8}
{"bond": "C-H", "radicals_formed": "O=C(O)[CH]C#CCc1ccco1 + [H] (hydrogen atom)", "bond_dissociation_enthalpy_kcal_per_mol": 84.8}
{"bond": "C-H", "radicals_formed": "O=C(O)CC#C[CH]c1ccco1 + [H] (hydrogen atom)", "bond_dissociation_enthalpy_kcal_per_mol": 77.8}
{"bond": "C-H", "radicals_formed": "O=C(O)CC#CCc1[c]cco1 + [H] (hydrogen atom)", "bond_dissociation_enthalpy_kcal_per_mol": 121.6}
{"bond": "C-H", "radicals_formed": "O=C(O)CC#CCc1c[c]co1 + [H] (hydrogen atom)", "bond_dissociation_enthalpy_kcal_per_mol": 119.7}
{"bond": "C-H", "radicals_formed": "O=C(O)CC#CCc1cc[c]o1 + [H] (hydrogen atom)", "bond_dissociation_enthalpy_kcal_per_mol": 119.7}

OCCc1cnnnc1:

{"bond": "C-O", "radicals_formed": "[OH] (hydroxyl radical) + [CH2]Cc1cnnnc1", "bond_dissociation_enthalpy_kcal_per_mol": 95.1}
{"bond": "C-C", "radicals_formed": "[CH2]O + [CH2]c1cnnnc1", "bond_dissociation_enthalpy_kcal_per_mol": 75.5}
{"bond": "C-C", "radicals_formed": "[CH2]CO + [c]1cnnnc1", "bond_dissociation_enthalpy_kcal_per_mol": 103.3}
{"bond": "O-H", "radicals_formed": "[O]CCc1cnnnc1 + [H] (hydrogen atom)", "bond_dissociation_enthalpy_kcal_per_mol": 106.0}
{"bond": "C-H", "radicals_formed": "O[CH]Cc1cnnnc1 + [H] (hydrogen atom)", "bond_dissociation_enthalpy_kcal_per_mol": 95.1}
{"bond": "C-H", "radicals_formed": "OC[CH]c1cnnnc1 + [H] (hydrogen atom)", "bond_dissociation_enthalpy_kcal_per_mol": 90.1}
{"bond": "C-H", "radicals_formed": "OCCc1[c]nnnc1 + [H] (hydrogen atom)", "bond_dissociation_enthalpy_kcal_per_mol": 106.6}

CC(C)C1CCC(=O)O1:

{"bond": "C-C", "radicals_formed": "[CH3] (methyl radical) + C[CH]C1CCC(=O)O1", "bond_dissociation_enthalpy_kcal_per_mol": 89.6}
{"bond": "C-C", "radicals_formed": "C[CH]C (isopropyl radical) + O=C1CC[CH]O1", "bond_dissociation_enthalpy_kcal_per_mol": 88.2}
{"bond": "C-H", "radicals_formed": "[CH2]C(C)C1CCC(=O)O1 + [H] (hydrogen atom)", "bond_dissociation_enthalpy_kcal_per_mol": 102.1}
{"bond": "C-H", "radicals_formed": "C[C](C)C1CCC(=O)O1 + [H] (hydrogen atom)", "bond_dissociation_enthalpy_kcal_per_mol": 98.1}
{"bond": "C-H", "radicals_formed": "CC(C)[C]1CCC(=O)O1 + [H] (hydrogen atom)", "bond_dissociation_enthalpy_kcal_per_mol": 96.3}
{"bond": "C-H", "radicals_formed": "CC(C)C1[CH]CC(=O)O1 + [H] (hydrogen atom)", "bond_dissociation_enthalpy_kcal_per_mol": 99.1}
{"bond": "C-H", "radicals_formed": "CC(C)C1C[CH]C(=O)O1 + [H] (hydrogen atom)", "bond_dissociation_enthalpy_kcal_per_mol": 95.3}

C=CCC(O)O:

{"bond": "C-C", "radicals_formed": "[CH]=C (vinyl radical) + [CH2]C(O)O", "bond_dissociation_enthalpy_kcal_per_mol": 102.7}
{"bond": "C-C", "radicals_formed": "[CH2]C=C (allyl radical) + O[CH]O", "bond_dissociation_enthalpy_kcal_per_mol": 77.7}
{"bond": "C-O", "radicals_formed": "C=CC[CH]O + [OH] (hydroxyl radical)", "bond_dissociation_enthalpy_kcal_per_mol": 99.9}
{"bond": "C-H", "radicals_formed": "[CH]=CCC(O)O + [H] (hydrogen atom)", "bond_dissociation_enthalpy_kcal_per_mol": 111.2}
{"bond": "C-H", "radicals_formed": "C=[C]CC(O)O + [H] (hydrogen atom)", "bond_dissociation_enthalpy_kcal_per_mol": 108.8}
{"bond": "C-H", "radicals_formed": "C=C[CH]C(O)O + [H] (hydrogen atom)", "bond_dissociation_enthalpy_kcal_per_mol": 88.5}
{"bond": "C-H", "radicals_formed": "C=CC[C](O)O + [H] (hydrogen atom)", "bond_dissociation_enthalpy_kcal_per_mol": 95.7}
{"bond": "O-H", "radicals_formed": "C=CCC([O])O + [H] (hydrogen atom)", "bond_dissociation_enthalpy_kcal_per_mol": 107.2}

CC(C)(C)c1nccc(C#N)n1:

{"bond": "C-C", "radicals_formed": "[CH3] (methyl radical) + C[C](C)c1nccc(C#N)n1", "bond_dissociation_enthalpy_kcal_per_mol": 75.1}
{"bond": "C-C", "radicals_formed": "C[C](C)C (tert-butyl radical) + N#Cc1ccn[c]n1", "bond_dissociation_enthalpy_kcal_per_mol": 100.5}
{"bond": "C-C", "radicals_formed": "CC(C)(C)c1n[c]ccn1 + [C]#N", "bond_dissociation_enthalpy_kcal_per_mol": 123.3}
{"bond": "C-H", "radicals_formed": "[CH2]C(C)(C)c1nccc(C#N)n1 + [H] (hydrogen atom)", "bond_dissociation_enthalpy_kcal_per_mol": 102.5}
{"bond": "C-H", "radicals_formed": "CC(C)(C)c1n[c]cc(C#N)n1 + [H] (hydrogen atom)", "bond_dissociation_enthalpy_kcal_per_mol": 106.5}
{"bond": "C-H", "radicals_formed": "CC(C)(C)c1nc[c]c(C#N)n1 + [H] (hydrogen atom)", "bond_dissociation_enthalpy_kcal_per_mol": 116.0}

CC(=O)Nc1cccnc1P(C)(C)=O:

{"bond": "C-C", "radicals_formed": "[CH3] (methyl radical) + CP(C)(=O)c1ncccc1N[C]=O", "bond_dissociation_enthalpy_kcal_per_mol": 89.5}
{"bond": "C-N", "radicals_formed": "C[C]=O (acetyl radical) + CP(C)(=O)c1ncccc1[NH]", "bond_dissociation_enthalpy_kcal_per_mol": 90.3}
{"bond": "C-N", "radicals_formed": "CC([NH])=O + CP(C)(=O)c1[c]cccn1", "bond_dissociation_enthalpy_kcal_per_mol": 118.9}
{"bond": "C-P", "radicals_formed": "CC(=O)Nc1[c]nccc1 + C[P](C)=O", "bond_dissociation_enthalpy_kcal_per_mol": 98.0}
{"bond": "C-P", "radicals_formed": "CC(=O)Nc1cccnc1[P](C)=O + [CH3] (methyl radical)", "bond_dissociation_enthalpy_kcal_per_mol": 86.8}
{"bond": "C-H", "radicals_formed": "[CH2]C(=O)Nc1cccnc1P(C)(C)=O + [H] (hydrogen atom)", "bond_dissociation_enthalpy_kcal_per_mol": 97.6}
{"bond": "N-H", "radicals_formed": "CC(=O)[N]c1cccnc1P(C)(C)=O + [H] (hydrogen atom)", "bond_dissociation_enthalpy_kcal_per_mol": 106.1}
{"bond": "C-H", "radicals_formed": "CC(=O)Nc1[c]ccnc1P(C)(C)=O + [H] (hydrogen atom)", "bond_dissociation_enthalpy_kcal_per_mol": 112.2}
{"bond": "C-H", "radicals_formed": "CC(=O)Nc1c[c]cnc1P(C)(C)=O + [H] (hydrogen atom)", "bond_dissociation_enthalpy_kcal_per_mol": 112.8}
{"bond": "C-H", "radicals_formed": "CC(=O)Nc1cc[c]nc1P(C)(C)=O + [H] (hydrogen atom)", "bond_dissociation_enthalpy_kcal_per_mol": 108.6}
{"bond": "C-H", "radicals_formed": "[CH2]P(C)(=O)c1ncccc1NC(C)=O + [H] (hydrogen atom)", "bond_dissociation_enthalpy_kcal_per_mol": 103.2}